Proton affinities, computed (isolated molecules, 298.15 K, ±2 kJ/mol)

COC1=CC1c1ccc(Cl)cc1:

| ion formed | atom | proton affinity (kJ/mol) |
| --- | --- | --- |
| C[OH+]C1=CC1c1ccc(Cl)cc1 | O | 736.4 |

COC1=CC1c1ccc(N)cc1:

| ion formed | atom | proton affinity (kJ/mol) |
| --- | --- | --- |
| COC1=CC1c1ccc([NH3+])cc1 | N | 903.2 |
| C[OH+]C1=CC1c1ccc(N)cc1 | O | 762.8 |

COCC1=CC1CC(=O)O:

| ion formed | atom | proton affinity (kJ/mol) |
| --- | --- | --- |
| C[OH+]CC1=CC1CC(=O)O | O | 910.6 |
| COCC1=CC1CC(O)=[OH+] | O | 910.5 |

COCC1=CC1N:

| ion formed | atom | proton affinity (kJ/mol) |
| --- | --- | --- |
| COCC1=CC1[NH3+] | N | 952.9 |

COCC1C=C1:

| ion formed | atom | proton affinity (kJ/mol) |
| --- | --- | --- |
| C[OH+]CC1C=C1 | O | 830.3 |

COc1ccc(C2=CC2)cc1:

| ion formed | atom | proton affinity (kJ/mol) |
| --- | --- | --- |
| C[OH+]c1ccc(C2=CC2)cc1 | O | 781.7 |

COc1ccc(C2=CC2CC#N)cc1:

| ion formed | atom | proton affinity (kJ/mol) |
| --- | --- | --- |
| COc1ccc(C2=CC2CC#[NH+])cc1 | N | 823.7 |
| C[OH+]c1ccc(C2=CC2CC#N)cc1 | O | 778.0 |

CS(=O)(=O)C1=CC1:

| ion formed | atom | proton affinity (kJ/mol) |
| --- | --- | --- |
| CS(=O)(=[OH+])C1=CC1 | O | 800.9 |